## Bond lengths and angles of CCN1CCC[C@H](C(F)F)[C@H]([C@@](S)(CC)C2(C)CC2)C1, calculated (isolated molecules, atoms numbered as in the SMILES, hydrogens last)

| bond | length (Å) |
| --- | --- |
| C1-C2 | 1.518 |
| C2-N3 | 1.463 |
| N3-C4 | 1.458 |
| C4-C5 | 1.524 |
| C5-C6 | 1.527 |
| C6-C7 | 1.542 |
| C7-C8 | 1.517 |
| C8-F9 | 1.368 |
| C8-F10 | 1.363 |
| C7-C11 | 1.544 |
| C11-C12 | 1.556 |
| C12-S13 | 1.848 |
| C12-C14 | 1.543 |
| C14-C15 | 1.526 |
| C12-C16 | 1.554 |
| C16-C17 | 1.521 |
| C16-C18 | 1.506 |
| C18-C19 | 1.504 |
| C11-C20 | 1.541 |
| C20-N3 | 1.465 |
| C19-C16 | 1.508 |

| angle | value (degrees) |
| --- | --- |
| C1-C2-N3 | 113.5 |
| C2-N3-C4 | 108.6 |
| C2-N3-C20 | 110.6 |
| C4-N3-C20 | 112.2 |
| N3-C4-C5 | 115.8 |
| C4-C5-C6 | 114.4 |
| C5-C6-C7 | 116.5 |
| C6-C7-C8 | 108.0 |
| C6-C7-C11 | 111.9 |
| C8-C7-C11 | 117.4 |
| C7-C8-F9 | 108.7 |
| C7-C8-F10 | 111.5 |
| F9-C8-F10 | 106.3 |
| C7-C11-C12 | 117.3 |